# Bond lengths and angles of CC[C@@H]1C=CCC[C@@H]1N(C)C, calculated (gas phase, atoms numbered as in the SMILES, hydrogens last)

bond: length (Å)
- C1-C2: 1.523
- C2-C3: 1.535
- C3-C4: 1.505
- C4=C5: 1.334
- C5-C6: 1.497
- C6-C7: 1.525
- C7-C8: 1.527
- C8-N9: 1.467
- N9-C10: 1.455
- N9-C11: 1.455
- C8-C3: 1.540

angle: value (degrees)
- C1-C2-C3: 112.7
- C2-C3-C4: 111.3
- C2-C3-C8: 113.3
- C4-C3-C8: 110.2
- C3-C4-C5: 124.1
- C4-C5-C6: 122.9
- C5-C6-C7: 112.2
- C6-C7-C8: 110.5
- C7-C8-N9: 112.6
- C7-C8-C3: 109.4
- N9-C8-C3: 111.6
- C8-N9-C10: 112.0
- C8-N9-C11: 110.7
- C10-N9-C11: 108.3